Distorted molecules: calculated positions (Å) and forces (eV/Å, ±0.009); atoms in the order of the SMILES, hydrogens last

C#C/N=C\C=C\c1ccc(OC)cc1

Energy above the relaxed shape: 6.448 eV

Positions:
C1 4.856 -0.415 -2.876
C2 3.786 0.224 -3.386
N3 3.026 0.912 -4.037
C4 1.838 1.022 -3.346
C5 1.584 0.538 -2.137
C6 0.168 0.795 -1.607
C7 -0.340 0.227 -0.218
C8 0.471 -0.322 0.615
C9 -0.187 -0.781 1.765
C10 -1.373 -0.473 2.108
O11 -1.933 -1.004 3.326
C12 -3.162 -0.695 3.636
C13 -2.110 0.125 1.226
C14 -1.652 0.616 0.062
H15 5.742 -0.796 -2.521
H16 1.044 1.641 -3.923
H17 2.231 -0.004 -1.528
H18 -0.427 1.296 -2.162
H19 1.463 -0.684 0.262
H20 0.680 -1.524 2.602
H21 -3.348 -1.168 4.673
H22 -3.777 -1.240 2.921
H23 -3.252 0.509 3.792
H24 -3.126 0.441 1.422
H25 -2.284 1.192 -0.628

Forces:
C1 -7.554 4.256 -3.486
C2 12.535 -7.197 5.222
N3 -6.141 2.821 -1.103
C4 0.113 3.145 -5.791
C5 -7.292 0.588 4.113
C6 8.121 -5.588 4.460
C7 -1.399 5.821 -8.247
C8 2.193 -3.855 2.754
C9 10.878 -4.190 2.498
C10 -3.743 -2.760 5.998
O11 6.343 -0.258 -2.238
C12 -3.276 1.990 2.920
C13 -5.764 3.945 -1.955
C14 0.799 -0.493 -1.119
H15 1.202 -0.706 0.686
H16 1.337 -1.181 1.224
H17 1.169 -0.747 0.594
H18 -4.079 3.325 -3.658
H19 -0.796 0.486 0.928
H20 -3.173 2.370 -2.413
H21 0.093 0.842 -1.529
H22 -1.243 0.936 -0.004
H23 -0.635 -2.711 -0.715
H24 -0.175 -0.396 0.490
H25 0.487 -0.444 0.369

C=C(C)/C=C/C=C\C=C\C=O

Energy above the relaxed shape: 2.952 eV

Positions:
C1 3.288 2.540 -0.648
C2 2.415 1.689 -0.059
C3 2.549 1.110 1.251
C4 1.201 1.350 -0.810
C5 0.281 0.547 -0.650
C6 -0.847 0.155 -1.353
C7 -1.869 -0.683 -1.206
C8 -2.031 -1.419 0.073
C9 -3.092 -2.259 0.267
C10 -3.139 -2.981 1.463
O11 -4.078 -3.659 1.897
H12 3.284 2.811 -1.605
H13 4.175 2.763 -0.079
H14 3.390 1.515 1.583
H15 2.654 -0.059 1.205
H16 1.685 1.238 1.981
H17 1.188 1.823 -1.968
H18 0.275 -0.151 0.313
H19 -0.842 0.714 -2.401
H20 -2.561 -0.830 -1.892
H21 -1.255 -1.214 0.803
H22 -4.020 -2.357 -0.376
H23 -2.330 -2.642 2.184

Forces:
C1 0.458 -2.085 4.524
C2 -1.879 0.691 -2.427
C3 -3.202 -3.873 0.771
C4 5.655 6.124 -6.080
C5 -4.739 -7.725 6.707
C6 -0.577 2.743 -6.235
C7 2.613 -0.498 5.584
C8 -0.963 0.187 -2.009
C9 -0.446 0.823 -1.872
C10 -0.963 -0.120 3.891
O11 1.181 0.343 -0.989
H12 -0.560 1.195 -3.572
H13 0.254 0.268 0.019
H14 3.594 1.272 2.396
H15 0.006 2.107 -0.104
H16 0.992 0.281 -1.093
H17 0.017 -0.707 3.037
H18 0.627 1.727 -1.216
H19 -0.243 -1.086 1.800
H20 -2.901 -0.431 -3.210
H21 -0.283 -0.611 0.245
H22 1.603 0.218 0.308
H23 -0.245 -0.844 -0.477